Computed proton affinity by substituent (gas phase, 298.15 K, ±0.5 kcal/mol)

substituent	molecule	product	proton affinity (kcal/mol)
acetamido	CC(=O)NCNCCN	CC(=O)NC[NH2+]CCN	236.3
methyl	CCNCCN	CC[NH2+]CCN	234.6
benzyl	NCCNCCc1ccccc1	NCC[NH2+]CCc1ccccc1	239.0
ethyl	CCCNCCN	CCC[NH2+]CCN	236.0
amino	NCCNCN	NCC[NH2+]CN	235.6
acetyl	CC(=O)CNCCN	CC(=O)C[NH2+]CCN	234.1
fluoro	NCCNCF	NCC[NH2+]CF	218.2
cyclopropyl	NCCNCC1CC1	NCC[NH2+]CC1CC1	236.8
methoxycarbonyl	COC(=O)CNCCN	COC(=O)C[NH2+]CCN	232.9
mercapto	NCCNCS	NCC[NH2+]CS	227.5
ethynyl	C#CCNCCN	C#CC[NH2+]CCN	229.4
tert-butyl	CC(C)(C)CNCCN	CC(C)(C)C[NH2+]CCN	237.5
aminomethyl	NCCNCCN	NCC[NH2+]CCN	241.2
vinyl	C=CCNCCN	C=CC[NH2+]CCN	234.4
carbamoyl	NCCNCC(N)=O	NCC[NH2+]CC(N)=O	233.8
nitro	NCCNC[N+](=O)[O-]	NCC[NH2+]C[N+](=O)[O-]	214.2
bromo	NCCNCBr	NCC[NH2+]CBr	217.9
methylthio	CSCNCCN	CSC[NH2+]CCN	230.9
phenyl	NCCNCc1ccccc1	NCC[NH2+]Cc1ccccc1	235.8
methylsulfonyl	CS(=O)(=O)CNCCN	CS(=O)(=O)C[NH2+]CCN	223.6
formyl	NCCNCC=O	NCC[NH2+]CC=O	230.0
hydroxymethyl	NCCNCCO	NCC[NH2+]CCO	236.5
H	CNCCN	C[NH2+]CCN	232.7
chloro	NCCNCCl	NCC[NH2+]CCl	220.4
cyano	N#CCNCCN	N#CC[NH2+]CCN	218.4
trifluoromethyl	NCCNCC(F)(F)F	NCC[NH2+]CC(F)(F)F	221.7
hydroxy	NCCNCO	NCC[NH2+]CO	225.9
methoxy	COCNCCN	COC[NH2+]CCN	229.6
carboxy	NCCNCC(=O)O	NCC[NH2+]CC(=O)O	229.1
acetoxy	CC(=O)OCNCCN	CC(=O)OC[NH2+]CCN	228.7
dimethylamino	CN(C)CNCCN	CN(C)C[NH2+]CCN	234.8
isopropyl	CC(C)CNCCN	CC(C)C[NH2+]CCN	236.3